# Bond dissociation enthalpy by substituent (computed, gas phase, 298.15 K, machine-learned potential, ±1.9 kJ/mol)

substituent	molecule	product	bond dissociation enthalpy (kJ/mol)
mercapto	Fc1ccc(S)nn1	Fc1[c]cc(S)nn1 + [H]	475
nitro	O=[N+]([O-])c1ccc(F)nn1	O=[N+]([O-])c1c[c]c(F)nn1 + [H]	480
benzyl	Fc1ccc(Cc2ccccc2)nn1	Fc1[c]cc(Cc2ccccc2)nn1 + [H]	473
dimethylamino	CN(C)c1ccc(F)nn1	CN(C)c1c[c]c(F)nn1 + [H]	471
isopropyl	CC(C)c1ccc(F)nn1	CC(C)c1c[c]c(F)nn1 + [H]	472
carboxy	O=C(O)c1ccc(F)nn1	O=C(O)c1c[c]c(F)nn1 + [H]	479
phenyl	Fc1ccc(-c2ccccc2)nn1	Fc1[c]cc(-c2ccccc2)nn1 + [H]	473
cyano	N#Cc1ccc(F)nn1	N#Cc1c[c]c(F)nn1 + [H]	478